# Geometry (calculated, isolated molecules, Å, at the energy minimum)

## CN(C=O)CCF, C4H8FNO

Rotational constants (GHz): 3.735, 1.995, 1.514

15
CN(C=O)CCF C4H8FNO
C -0.3415 1.3501 1.0128
N 0.4261 0.2881 0.3996
C 1.2875 -0.4759 1.1085
O 1.9173 -1.4109 0.6499
C 0.2273 -0.0172 -1.0024
C -0.8249 -1.0758 -1.2193
F -2.0599 -0.5989 -0.7887
H -0.1329 2.3029 0.5255
H -1.4083 1.1465 0.9469
H -0.0608 1.4288 2.0606
H 1.3687 -0.1630 2.1594
H -0.0581 0.8988 -1.5192
H 1.1700 -0.3807 -1.4101
H -0.9150 -1.3213 -2.2768
H -0.5955 -1.9718 -0.6466

## CN(C=O)CCc1ccccc1, C10H13NO

Rotational constants (GHz): 1.787, 0.597, 0.580

25
CN(C=O)CCc1ccccc1 C10H13NO
C -0.9652 -1.5540 -1.2045
N 0.3734 -1.7799 -0.7050
C 1.4232 -1.9512 -1.5360
O 2.5757 -2.1027 -1.1713
C 0.6141 -1.7628 0.7278
C 1.2144 -0.4396 1.2136
C 0.3569 0.7342 0.8365
C -0.7921 1.0425 1.5664
C -1.6367 2.0708 1.1657
C -1.3422 2.8094 0.0236
C -0.1956 2.5172 -0.7065
C 0.6475 1.4876 -0.3000
H -1.3367 -0.5757 -0.8990
H -1.6460 -2.3222 -0.8358
H -0.9497 -1.5974 -2.2916
H 1.1327 -1.9436 -2.5972
H 1.2962 -2.5773 0.9692
H -0.3413 -1.9468 1.2197
H 2.2078 -0.3378 0.7794
H 1.3274 -0.4969 2.2976
H -1.0271 0.4699 2.4555
H -2.5221 2.2966 1.7435
H -1.9975 3.6098 -0.2897
H 0.0439 3.0900 -1.5916
H 1.5391 1.2599 -0.8702